Relaxed molecules: calculated positions (Å); atoms in no particular order

13
CH7BO3Si
H 0.747 -0.188 2.001
H -0.872 0.981 -1.368
O -0.198 -1.672 0.715
H 0.461 2.835 0.653
O -0.403 -1.755 -1.602
Si 0.726 1.399 0.465
B -0.442 -1.008 -0.460
C -0.693 0.534 -0.388
H -1.574 0.723 0.231
H 1.938 1.256 -0.375
O 0.943 0.751 1.952
H -0.052 -2.609 0.571
H -0.582 -1.247 -2.393

Bonds of each atom but hydrogen, with their lengths:
O3: B7 1.372, H12 0.959
O5: B7 1.365, H13 0.957
Si6: H4 1.472, C8 1.868, H10 1.482, O11 1.637
B7: O3 1.372, O5 1.365, C8 1.564
C8: H2 1.092, Si6 1.868, B7 1.564, H9 1.093
O11: H1 0.960, Si6 1.637

SMILES: O[SiH2]CB(O)O

Atoms in the order of the SMILES: O11, Si6, C8, B7, O5, O3

27
C7H15O4P
H -2.660 -0.336 -2.093
H -1.371 -1.452 -0.346
H -1.000 2.439 0.090
H 1.325 -1.082 3.389
O 0.686 -2.165 1.013
C -1.217 -0.393 -0.539
H -3.002 0.188 0.452
C -1.967 0.531 0.405
O 1.077 0.245 1.811
H -1.561 0.518 1.415
H -1.003 -0.277 -2.696
H 2.425 -1.479 -1.822
C -1.725 1.608 -1.789
H -0.807 2.051 -2.171
H 2.784 -0.177 2.910
H 1.464 0.657 3.759
H -2.548 2.018 -2.371
C -1.667 0.075 -1.909
H 2.834 -2.628 -0.522
C -1.875 1.904 -0.276
H 4.033 -1.425 -1.066
H -2.746 2.519 -0.059
P 1.082 -0.809 0.645
O 2.546 -0.664 0.082
O 0.210 -0.122 -0.462
C 2.980 -1.618 -0.896
C 1.706 -0.123 3.046

Bonds of each atom but hydrogen, with their lengths:
O5: P23 1.460
C6: H2 1.087, C8 1.519, C18 1.516, O25 1.455
C8: C6 1.519, H7 1.091, H10 1.089, C20 1.535
O9: P23 1.572, C27 1.434
C13: H14 1.089, H17 1.088, C18 1.539, C20 1.549
C18: H1 1.090, C6 1.516, H11 1.088, C13 1.539
C20: H3 1.089, C8 1.535, C13 1.549, H22 1.088
P23: O5 1.460, O9 1.572, O24 1.575, O25 1.568
O24: P23 1.575, C26 1.434
O25: C6 1.455, P23 1.568
C26: H12 1.088, H19 1.087, H21 1.084, O24 1.434
C27: H4 1.087, O9 1.434, H15 1.088, H16 1.084

Double bond: O5=P23

SMILES: COP(=O)(OC)OC1CCCC1

Atoms in the order of the SMILES: C27, O9, P23, O5, O24, C26, O25, C6, C8, C20, C13, C18